Reaction enthalpies from bond strengths (calculated, isolated molecules, 298.15 K, bond dissociation enthalpies in kcal/mol, machine-learned potential, ±0.5 kcal/mol)

Cc1csc(Br)n1 + methane, C -> bromomethane, CBr + Cc1cscn1
Broken: Br-C in Cc1csc(Br)n1 78.3, C-H in methane, C 104.7
Formed: Br-C in bromomethane, CBr 70.2, C-H in Cc1cscn1 111.3
ΔH = 183.0 - 181.5 = 1.5 kcal/mol

COC(CO)CC(F)F + hydrogen sulfide, S -> FC(F)CS + COCCO
Broken: C-C in COC(CO)CC(F)F 89.0, S-H in hydrogen sulfide, S 90.9
Formed: C-S in FC(F)CS 76.4, C-H in COCCO 95.9
ΔH = 179.9 - 172.3 = 7.6 kcal/mol

Oc1cnc(S)nc1 + methane, C -> Cc1cnc(S)nc1 + water, O
Broken: C-O in Oc1cnc(S)nc1 111.1, C-H in methane, C 104.7
Formed: C-C in Cc1cnc(S)nc1 106.0, O-H in water, O 118.6
ΔH = 215.8 - 224.6 = -8.8 kcal/mol

C=CCSSCC(=C)C + chlorine, ClCl -> hydrogen chloride, Cl + C=CCSSCC(=C)CCl
Broken: H-C in C=CCSSCC(=C)C 89.4, Cl-Cl in chlorine, ClCl 57.8
Formed: H-Cl in hydrogen chloride, Cl 103.0, C-Cl in C=CCSSCC(=C)CCl 71.8
ΔH = 147.2 - 174.8 = -27.6 kcal/mol